## Geometry (computed, gas phase, Å, at the energy minimum)

### CSc1cc(P(C)C)c(NC(=O)C[C@@H](C)NC(C)=O)cc1/C=N/O, C16H24N3O3PS

Rotational constants (GHz): 0.266, 0.099, 0.076

48
C16H24N3O3PS
C 2.808 -4.771 2.259
S 3.186 -4.036 0.655
C 2.101 -2.639 0.653
C 2.689 -1.391 0.854
C 1.981 -0.193 0.806
P 2.807 1.424 1.076
C 3.726 1.091 2.627
C 4.171 1.321 -0.143
C 0.601 -0.253 0.538
N -0.114 0.954 0.491
C -1.424 1.170 0.187
O -2.219 0.283 -0.093
C -1.839 2.627 0.205
C -2.398 3.076 -1.148
C -1.379 2.926 -2.270
N -3.620 2.351 -1.437
C -4.582 2.889 -2.225
C -5.783 2.012 -2.478
O -4.498 4.020 -2.681
C -0.007 -1.489 0.323
C 0.720 -2.682 0.377
C -0.071 -3.881 0.086
N 0.294 -5.066 0.394
O -0.679 -5.982 -0.018
H 1.783 -5.131 2.274
H 3.492 -5.610 2.374
H 2.983 -4.054 3.057
H 3.753 -1.375 1.052
H 4.340 1.960 2.860
H 4.369 0.214 2.549
H 3.019 0.943 3.442
H 4.836 2.172 0.005
H 4.745 0.400 -0.043
H 3.763 1.378 -1.151
H 0.447 1.773 0.680
H -1.000 3.269 0.472
H -2.610 2.738 0.968
H -2.677 4.127 -1.069
H -0.478 3.504 -2.056
H -1.099 1.880 -2.401
H -1.809 3.290 -3.200
H -3.659 1.384 -1.155
H -5.644 0.992 -2.126
H -5.991 2.007 -3.544
H -6.641 2.449 -1.972
H -1.061 -1.517 0.103
H -1.032 -3.731 -0.401
H -0.299 -6.823 0.245

### CO[C@@H](CCC#N)N=O, C5H8N2O2

Rotational constants (GHz): 2.757, 1.017, 0.885

17
C5H8N2O2
C -0.435 0.772 2.116
O 0.377 0.610 0.960
C 0.218 -0.605 0.329
C 0.765 -0.514 -1.083
C 0.056 0.571 -1.893
C -1.383 0.322 -1.978
N -2.516 0.093 -2.004
N 0.943 -1.761 0.972
O 1.564 -1.453 1.955
H -0.130 0.096 2.913
H -0.305 1.798 2.444
H -1.485 0.602 1.868
H -0.831 -0.932 0.318
H 0.663 -1.484 -1.564
H 1.827 -0.271 -1.027
H 0.462 0.615 -2.903
H 0.208 1.541 -1.424

### C/C(=C/Cl)CC#N, C5H6ClN

Rotational constants (GHz): 3.572, 1.256, 0.997

13
C5H6ClN
C 0.574 0.328 1.335
C 0.158 -0.381 0.082
C 0.811 -1.468 -0.327
Cl 0.429 -2.362 -1.753
C -1.027 0.181 -0.658
C -0.825 1.589 -1.006
N -0.646 2.702 -1.264
H 1.431 -0.156 1.795
H 0.834 1.364 1.117
H -0.245 0.342 2.056
H 1.647 -1.877 0.219
H -1.224 -0.380 -1.568
H -1.917 0.117 -0.028

### NCC[C@@H](C=O)C(N)=O, C5H10N2O2

Rotational constants (GHz): 2.355, 1.252, 0.953

19
C5H10N2O2
N 2.017 1.028 0.881
C 0.735 0.724 1.508
C 0.156 -0.571 0.949
C 0.080 -0.580 -0.595
C -0.414 -1.945 -0.989
O -1.542 -2.230 -1.323
C -0.684 0.630 -1.105
N -2.018 0.492 -1.260
O -0.094 1.685 -1.282
H 2.546 1.661 1.464
H 1.843 1.512 0.008
H 0.891 0.584 2.578
H 0.002 1.528 1.387
H -0.843 -0.736 1.359
H 0.791 -1.405 1.256
H 1.103 -0.478 -0.961
H 0.349 -2.738 -0.903
H -2.512 1.273 -1.654
H -2.405 -0.436 -1.317